Proton affinities (calculated, gas phase, 298.15 K, from a machine-learned potential, ±2 kJ/mol):

CS(=O)(=O)N1CCC(Cc2ccccc2)CC1:

| ion formed | atom | proton affinity (kJ/mol) |
| --- | --- | --- |
| CS(=O)(=[OH+])N1CCC(Cc2ccccc2)CC1 | O | 834.8 |

O=C(CO)N=CC1CO1:

| ion formed | atom | proton affinity (kJ/mol) |
| --- | --- | --- |
| O=C(CO)[NH+]=CC1CO1 | N | 894.8 |
| OCC(=[OH+])N=CC1CO1 | O | 849.4 |